Acidities, calculated (gas phase, 298.15 K, machine-learned potential, ±0.02 eV)

**CC(=O)Nc1cc(C(C)=O)[nH]n1**

ion formed: atom | deprotonation enthalpy (eV)
- CC(=O)[N-]c1cc(C(C)=O)[nH]n1: N | 15.012
- [CH2-]C(=O)c1cc(NC(C)=O)n[nH]1: C | 15.277
- [CH2-]C(=O)Nc1cc(C(C)=O)[nH]n1: C | 15.845

**CC(=O)Nc1cc(C(C)=O)n[nH]1**

- CC(=O)[N-]c1cc(C(C)=O)n[nH]1: N | 14.404
- [CH2-]C(=O)Nc1cc(C(C)=O)n[nH]1: C | 15.341
- [CH2-]C(=O)c1cc(NC(C)=O)[nH]n1: C | 15.917

**CC(=O)Nc1cc(C(F)(F)F)[nH]n1**

- CC(=O)Nc1cc(C(F)(F)F)[n-]n1: N | 14.432
- CC(=O)[N-]c1cc(C(F)(F)F)[nH]n1: N | 14.973
- [CH2-]C(=O)Nc1cc(C(F)(F)F)[nH]n1: C | 15.814

**CC(=O)Nc1cc(C(F)(F)F)n[nH]1**

- CC(=O)[N-]c1cc(C(F)(F)F)n[nH]1: N | 14.292
- CC(=O)Nc1cc(C(F)(F)F)n[n-]1: N | 14.471
- [CH2-]C(=O)Nc1cc(C(F)(F)F)n[nH]1: C | 15.264

**CC(=O)Nc1cc(C=O)[nH]n1**

- CC(=O)Nc1cc(C=O)[n-]n1: N | 14.448
- CC(=O)[N-]c1cc(C=O)[nH]n1: N | 14.940
- [CH2-]C(=O)Nc1cc(C=O)[nH]n1: C | 15.788

**CC(=O)Nc1cc(C=O)n[nH]1**

- CC(=O)[N-]c1cc(C=O)n[nH]1: N | 14.324
- CC(=O)Nc1cc(C=O)n[n-]1: N | 14.436
- [CH2-]C(=O)Nc1cc(C=O)n[nH]1: C | 15.271

**CC(=O)Nc1cc(CC(=O)O)[nH]n1**

- CC(=O)Nc1cc(CC(=O)[O-])[nH]n1: O | 14.229
- CC(=O)Nc1cc(CC(=O)O)[n-]n1: N | 14.288
- CC(=O)Nc1cc([CH-]C(=O)O)[nH]n1: C | 14.691
- CC(=O)[N-]c1cc(CC(=O)O)[nH]n1: N | 15.322
- [CH2-]C(=O)Nc1cc(CC(=O)O)[nH]n1: C | 15.929